A distorted molecule, calculated forces (kJ/mol/nm, ±9) and positions (nm). Atoms in the order of the SMILES, hydrogens last

CCC(N)=O:

Energy above the relaxed shape: 65.3 kJ/mol

atom Fx Fy Fz x y z
C1 -2583 1900 -1052 -0.0043 0.1647 0.0224
C2 -1494 131 2189 -0.0326 0.0323 -0.0447
C3 1134 -3403 3181 0.0296 -0.0742 0.0391
N4 -2615 3454 -4350 0.0288 -0.2043 -0.0134
O5 -1065 770 -2922 0.0761 -0.0637 0.1562
H6 765 -1112 1119 -0.0547 0.2466 -0.0427
H7 1150 56 152 0.0984 0.1882 0.0247
H8 309 -195 -541 -0.0472 0.1726 0.1238
H9 676 -150 -1834 0.0081 0.0308 -0.1401
H10 1404 186 134 -0.1448 0.0125 -0.0529
H11 1053 -2066 1924 0.0578 -0.2831 0.0305
H12 1267 430 2000 -0.0247 -0.2214 -0.1046